## Enthalpies of isomers of C9H16S, computed (gas phase, 298.15 K, ±0.5 kcal/mol)

isomer: enthalpy above the lowest of these (kcal/mol)
CS[C@H]1C=C(C(C)(C)C)C1: 18.8
C=C[C@H](C)C[C@@H](C=C)SC: 17.6
C=CCCC(=S)C(C)(C)C: 12.6
C=CC[C@H]1CC[C@@H](SC)C1: 5.1
CC(C)[C@H]1C[C@@H]2CC[C@@H]2S1: 0.8
C=C[C@H]1CCCC[C@@H]1SC: 0.0